## Conformers (calculated, isolated molecules, atoms numbered as in the SMILES, hydrogens last, ±0.1 kcal/mol)

### COc1cnnnc1C(=O)[C@H]1CCCS[C@@H]1P(C)C

conformer: shape | energy above the lowest (kcal/mol)
1: C1-O2-C3-C4 2°; N7-C8-C9-O10 148°; C8-C9-C11-C12 140°; S15-C16-P17-C18 53°; C9 on C11 equatorial; P17 on C16 equatorial | 0.00
2: C1-O2-C3-C4 1°; N7-C8-C9-O10 134°; C8-C9-C11-C12 -174°; S15-C16-P17-C18 73°; C9 on C11 axial; P17 on C16 axial | 0.01
3: C1-O2-C3-C4 -158°; N7-C8-C9-O10 -143°; C8-C9-C11-C12 -86°; S15-C16-P17-C18 -49°; C9 on C11 equatorial; P17 on C16 equatorial | 1.21
4: C1-O2-C3-C4 2°; N7-C8-C9-O10 140°; C8-C9-C11-C12 103°; S15-C16-P17-C18 23°; C9 on C11 equatorial; P17 on C16 equatorial | 2.57

### COc1cnno1

conformer: shape; energy above the lowest (kcal/mol)
1: C1-O2-C3-C4 -180°; 0.00
2: C1-O2-C3-C4 0°; 0.09

### COc1cnoc1

1: C1-O2-C3-C4 180°; 0.00
2: C1-O2-C3-C4 0°; 1.55

### COc1cnoc1OCO

conformer: shape | energy above the lowest (kcal/mol)
1: C1-O2-C3-C4 0°; O6-C7-O8-C9 -172°; C7-O8-C9-O10 -73°; O8-C9-O10-H17 82° | 0.00
2: C1-O2-C3-C4 -126°; O6-C7-O8-C9 -1°; C7-O8-C9-O10 70°; O8-C9-O10-H17 -79° | 1.04
3: C1-O2-C3-C4 -1°; O6-C7-O8-C9 -2°; C7-O8-C9-O10 70°; O8-C9-O10-H17 -79° | 1.93
4: C1-O2-C3-C4 169°; O6-C7-O8-C9 -62°; C7-O8-C9-O10 -77°; O8-C9-O10-H17 -72° | 2.46
5: C1-O2-C3-C4 23°; O6-C7-O8-C9 -149°; C7-O8-C9-O10 64°; O8-C9-O10-H17 66° | 2.52

### COc1cnsc1F

conformer: shape; energy above the lowest (kcal/mol)
1: C1-O2-C3-C4 179°; 0.00
2: C1-O2-C3-C4 0°; 0.23

### COc1cnsc1N

conformer: shape | energy above the lowest (kcal/mol)
1: C1-O2-C3-C4 2°; S6-C7-N8-H13 39° | 0.00
2: C1-O2-C3-C4 -85°; S6-C7-N8-H13 -159° | 0.50
3: C1-O2-C3-C4 -50°; S6-C7-N8-H13 -167° | 0.61